Electron affinities of radicals, computed (isolated molecules, 298.15 K, machine-learned potential, ±0.02 eV)

| radical | anion | electron affinity (eV) |
| --- | --- | --- |
| O=S(=O)([CH]O)NCS | O=S(=O)([CH-]O)NCS | 1.820 |
| [O]CS(=O)(=O)NCS | O=S(=O)(C[O-])NCS | 3.444 |
| O=S(=O)(CO)[N]CS | O=S(=O)(CO)[N-]CS | 3.484 |
| O=S(=O)(CO)NC[S] | O=S(=O)(CO)NC[S-] | 3.423 |
| O=S(=O)([CH]S)NCBr | O=S(=O)([CH-]S)NCBr | 2.458 |
| O=S(=O)(C[S])NCBr | O=S(=O)(C[S-])NCBr | 3.131 |